## Reaction enthalpies from bond strengths, computed (gas phase, 298.15 K, bond dissociation enthalpies in kcal/mol, from a machine-learned potential, ±0.6 kcal/mol)

C#CCCc1cccc(C=O)c1 + water, O → C#CCC(O)c1cccc(C=O)c1 + hydrogen, [H][H]
Broken: C-H in C#CCCc1cccc(C=O)c1 89.6, O-H in water, O 118.6
Formed: C-O in C#CCC(O)c1cccc(C=O)c1 86.1, H-H in hydrogen, [H][H] 104.1
ΔH = 208.2 - 190.2 = 18.0 kcal/mol

C#Cc1cccc(CCBr)c1 + hydrogen chloride, Cl → C#Cc1cccc(C(Cl)CBr)c1 + hydrogen, [H][H]
Broken: C-H in C#Cc1cccc(CCBr)c1 87.1, Cl-H in hydrogen chloride, Cl 103.0
Formed: C-Cl in C#Cc1cccc(C(Cl)CBr)c1 70.5, H-H in hydrogen, [H][H] 104.1
ΔH = 190.1 - 174.6 = 15.5 kcal/mol

C#Cc1cccc(CCC(C)(C)C)c1 + chlorine, ClCl → hydrogen chloride, Cl + C#Cc1cc(CCC(C)(C)C)ccc1Cl
Broken: H-C in C#Cc1cccc(CCC(C)(C)C)c1 114.2, Cl-Cl in chlorine, ClCl 57.8
Formed: H-Cl in hydrogen chloride, Cl 103.0, C-Cl in C#Cc1cc(CCC(C)(C)C)ccc1Cl 97.3
ΔH = 172.0 - 200.3 = -28.3 kcal/mol

C#Cc1cccc(CCC(C)C)c1 + hydrogen chloride, Cl → chloroacetylene, C#CCl + CC(C)CCc1ccccc1
Broken: C-C in C#Cc1cccc(CCC(C)C)c1 139.7, Cl-H in hydrogen chloride, Cl 103.0
Formed: C-Cl in chloroacetylene, C#CCl 109.6, C-H in CC(C)CCc1ccccc1 112.4
ΔH = 242.7 - 222.0 = 20.7 kcal/mol